Computed bonds broken and formed (gas phase, 298.15 K, bond dissociation enthalpies in kJ/mol, ±2 kJ/mol)

CC(=O)Oc1cccnc1C1CC1 + C -> CC(C)=O + Oc1cccnc1C1CC1: ΔH 40.4 kJ/mol
  broken: C-O in CC(=O)Oc1cccnc1C1CC1 309.0, C-H in C 438.0
  formed: C-C in CC(C)=O 352.2, O-H in Oc1cccnc1C1CC1 354.4